# Electron affinities of radicals (computed, isolated molecules, 298.15 K, ±2 kJ/mol)

| radical | anion | electron affinity (kJ/mol) |
| --- | --- | --- |
| [NH]c1ccncc1CO | [NH-]c1ccncc1CO | 264 |
| Nc1ccncc1C[O] | Nc1ccncc1C[O-] | 263 |